# Reaction enthalpies from bond strengths (computed, gas phase, 298.15 K, bond dissociation enthalpies in kJ/mol, machine-learned potential, ±1.8 kJ/mol)

COC(O)CBr + F → COC(O)F + CBr
Broken: C-C in COC(O)CBr 372, F-H in F 570
Formed: C-F in COC(O)F 514, C-H in CBr 421
ΔH = 942 - 935 = 7 kJ/mol